**Calculated electron affinities of radicals (isolated molecules, 298.15 K, machine-learned potential, ±0.5 kcal/mol)**

radical	anion	electron affinity (kcal/mol)
[O]N1CCC(F)C1	[O-]N1CCC(F)C1	15.8
CC1=CC=C(N(C)CCCC2CCCC3CCC3O2)[N]1	Cc1ccc(N(C)CCCC2CCCC3CCC3O2)[n-]1	37.7
CS(=O)[C](CC=O)CC1CO1	CS(=O)[C-](CC=O)CC1CO1	45.1
[CH2]S(=O)C(CC=O)CC1CO1	[CH2-]S(=O)C(CC=O)CC1CO1	49.8
COC[N]c1cccc(Cl)c1	COC[N-]c1cccc(Cl)c1	50.2
CS(=O)C([CH]C=O)CC1CO1	CS(=O)C([CH-]C=O)CC1CO1	59.5
[O]Cc1cnno1	[O-]Cc1cnno1	62.8
C[Si](C)(C)[C](C=O)C=Cc1ccc([N+](=O)[O-])cc1	C[Si](C)(C)[C-](C=O)C=Cc1ccc([N+](=O)[O-])cc1	66.7